# Reaction enthalpies from bond strengths, calculated (gas phase, 298.15 K, bond dissociation enthalpies in kJ/mol, machine-learned potential, ±2 kJ/mol)

C[Si](C)(C)C(=O)CC(=O)S(C)(=O)=O + [H][H] → CC(=O)S(C)(=O)=O + C[Si](C)(C)C=O: ΔH -12.3 kJ/mol
  broken: C-C in C[Si](C)(C)C(=O)CC(=O)S(C)(=O)=O 285.7, H-H in [H][H] 435.4
  formed: C-H in CC(=O)S(C)(=O)=O 405.3, C-H in C[Si](C)(C)C=O 328.1

Cc1ccc(C(=O)CC(=O)CC#N)cc1 + Cl → Cc1ccc(C(=O)CC(=O)CCl)cc1 + C#N: ΔH 57.0 kJ/mol
  broken: C-C in Cc1ccc(C(=O)CC(=O)CC#N)cc1 472.1, Cl-H in Cl 431.1
  formed: C-Cl in Cc1ccc(C(=O)CC(=O)CCl)cc1 317.9, C-H in C#N 528.3

Cc1ccc(C(=O)CC(=O)O)cc1 + CCl → Cc1ccc(C)cc1 + O=C(O)CC(=O)Cl: ΔH -9.3 kJ/mol
  broken: C-C in Cc1ccc(C(=O)CC(=O)O)cc1 420.9, C-Cl in CCl 349.7
  formed: C-C in Cc1ccc(C)cc1 431.9, C-Cl in O=C(O)CC(=O)Cl 348.0

NC(=O)C(=O)CC(=O)CCO + N → NO + CCC(=O)CC(=O)C(N)=O: ΔH 164.1 kJ/mol
  broken: O-C in NC(=O)C(=O)CC(=O)CCO 407.6, N-H in N 448.6
  formed: O-N in NO 265.9, C-H in CCC(=O)CC(=O)C(N)=O 426.2

NC(=O)C(=O)CC=O + OO → NC(=O)C(=O)C(O)C=O + O: ΔH -262.5 kJ/mol
  broken: C-H in NC(=O)C(=O)CC=O 375.2, O-O in OO 209.5
  formed: C-O in NC(=O)C(=O)C(O)C=O 350.8, H-O in O 496.4